Geometry of OB(O)[C@@H]1C[C@H]2C[C@@]2(SC2CCCCCCC2)O1, C13H23BO3S, calculated (isolated molecules, Å, at the energy minimum)

Rotational constants (GHz): 0.757, 0.217, 0.191

41
OB(O)[C@@H]1C[C@H]2C[C@@]2(SC2CCCCCCC2)O1 C13H23BO3S
H -1.962 0.760 0.615
C 1.703 -2.197 2.379
H -2.256 -0.936 2.557
H 1.595 0.334 -0.729
C -0.032 1.467 0.095
C 1.185 1.342 -0.812
C -1.958 0.766 -1.518
C -1.236 0.571 -0.181
H 1.514 -2.060 -0.243
H 0.294 3.653 -1.683
C -0.666 -2.492 2.477
H -1.348 -3.244 2.111
H -3.219 2.305 -2.316
H 0.294 1.274 1.119
H -0.390 2.500 0.085
H 0.603 -2.558 4.233
C 0.213 2.992 -2.550
S -0.855 -1.209 -0.069
C 0.987 1.690 -2.289
C -0.290 -1.331 1.601
H -1.645 3.796 -3.233
H -2.221 2.857 -1.001
C -2.214 2.233 -1.898
H 1.979 1.769 -2.735
H -1.407 0.272 -2.319
H -1.301 2.190 -3.832
H 0.693 3.524 -3.373
H 3.341 -4.668 0.796
H -2.910 0.238 -1.442
O 3.029 -4.184 1.564
O 2.088 -2.824 -0.105
H -0.792 -0.577 3.606
O 1.058 -1.009 1.848
H 0.738 -3.984 3.203
C -1.256 2.819 -2.936
H 1.947 2.011 -0.406
C 0.606 -2.904 3.200
B 2.292 -3.094 1.207
H 0.499 0.866 -2.812
H 2.511 -1.843 3.019
C -1.212 -1.113 2.766